Tautomers, calculated (isolated molecules, 298.15 K, ±0.4 to 0.9 kcal/mol)

tautomer A	tautomer B	ΔH (A to B) (kcal/mol)	ΔG (A to B) (kcal/mol)	B at equilibrium (%)
NCC1c2[nH]ccc2CCOC1COc1ccc(O)nc1	NCC1c2[nH]ccc2CCOC1COc1ccc(=O)[nH]c1	2.3	2.5	2
NCCC1Cc2cccc(C(N)=O)c2SC1S	N=C(O)c1cccc2c1SC(S)C(CCN)C2	12.9	12.9	<1
NCCNC(=O)c1cc(COc2cc(F)ncn2)n[nH]1	NCCN=C(O)c1cc(COc2cc(F)ncn2)n[nH]1	10.6	11.4	<1
NCCNC(=O)c1cc(COc2cc(F)ncn2)n[nH]1	NCCNC(=O)C1C=C(COc2cc(F)ncn2)N=N1	28.7	28.1	<1
NCCNC(=O)c1cc(COc2cc(F)ncn2)n[nH]1	NCCN=C(O)C1C=C(COc2cc(F)ncn2)N=N1	45.0	45.3	<1
NCCNC(=O)c1cc(COc2cc(F)ncn2)n[nH]1	NCCNC(O)=C1C=C(COc2cc(F)ncn2)N=N1	24.0	24.1	<1
NCCOC(=O)C1CC1C(=O)Nc1cnc2ccccc2n1	NCCOC(O)=C1CC1C(=O)N=c1cnc2ccccc2[nH]1	45.6	46.1	<1
NCCOC(=O)C1CC1C(=O)Nc1cnc2ccccc2n1	NCCOC(=O)C1=C(C(=O)NC2C=Nc3ccccc3N2)C1	58.4	57.2	<1
NCCOC(=O)C1CC1C(=O)Nc1cnc2ccccc2n1	NCCOC(=O)C1=C(C(=O)NC2=Nc3ccccc3NC2)C1	50.6	49.6	<1
NCCOC(=O)C1CC1C(=O)Nc1cnc2ccccc2n1	NCCOC(=O)C1CC1=C(O)Nc1cnc2ccccc2n1	33.4	33.4	<1
NCCSc1nn[nH]n1	NCCSc1nnn[nH]1	-1.5	-0.8	79